## Isomers, calculated (isolated molecules, 298.15 K, machine-learned potential, ±0.2 kcal/mol)

### C5H9BO4

isomer: relative enthalpy (kcal/mol)
- CC(=O)OC/C=C\B(O)O: 1.8
- CC(=O)OC/C=C/B(O)O: 0.0

### C10H20O2SSi

- C[Si](C)(C)[C@@]12SC[C@H]1CC[C@@]2(O)CO: 23.8
- C[Si](C)(C)[C@@]12SC[C@H]1CC[C@]2(O)CO: 20.9
- C[Si](C)(C)[C@@]12SC[C@@H]1CC[C@]2(O)CO: 0.7
- C[Si](C)(C)[C@@]12SC[C@@H]1CC[C@@]2(O)CO: 0.0